Calculated geometry (gas phase, Å, at the energy minimum)

26
C11H10FNO3
C 0.42 1.72 -0.55
H -1.99 -2.58 1.69
O -1.71 2.06 0.49
H 0.48 -3.66 -1.62
O 1.26 2.52 1.53
O 1.56 0.60 2.62
H 0.16 3.72 0.29
N -1.69 0.95 -1.48
H 0.72 1.74 -1.60
C 0.20 -2.93 -0.88
H -2.65 0.68 -1.34
C -0.81 -3.21 0.02
C 0.47 -0.77 0.19
H 1.64 -1.46 -1.47
H 1.82 3.36 -0.26
C 0.84 -1.70 -0.78
H 2.14 0.49 -0.20
C 1.13 0.58 0.21
C -1.09 1.59 -0.44
H -0.84 -0.39 1.85
H -1.14 0.36 -2.08
C 0.92 2.95 0.20
C -1.20 -2.32 1.00
C -0.55 -1.09 1.08
C 1.33 1.18 1.60
F -1.43 -4.40 -0.06

Structure: NC(=O)[C@H]1COC(=O)[C@H]1c1ccc(F)cc1

26
C11H10FNO3
C 0.98 0.10 0.01
H 1.17 1.03 1.94
H -2.94 0.33 -2.32
C 2.19 2.15 0.43
F 3.26 3.22 -1.36
O -0.88 -1.92 2.41
H -2.48 1.22 -0.91
H -2.13 -2.67 0.94
C -2.04 -0.79 -0.89
C -1.94 -1.73 1.46
H -1.55 0.32 0.91
H 1.00 -0.59 -2.02
H 2.54 2.92 1.10
C 0.31 -1.52 1.89
C 2.10 1.23 -1.81
H 0.20 -1.89 -0.18
H 2.39 1.30 -2.85
N -2.61 0.34 -1.37
O -2.02 -1.84 -1.50
C 1.41 1.09 0.89
C 1.33 0.18 -1.33
C 2.51 2.20 -0.91
C 0.08 -1.01 0.47
O 1.33 -1.58 2.49
C -1.42 -0.67 0.49
H -2.82 -1.42 2.01

Structure: NC(=O)[C@H]1COC(=O)[C@@H]1c1ccc(F)cc1

39
C14H19BrN2OS2
H 3.18 -1.66 -2.34
C 2.76 -0.95 -1.63
H 1.60 1.91 -1.94
H 0.37 0.79 1.22
C 0.72 0.68 0.19
H 3.17 2.49 -1.42
H -4.86 2.45 4.24
C -1.31 -1.12 1.35
H 1.25 -1.35 0.60
C 2.50 1.63 -1.38
H 3.22 -1.18 -0.67
H 2.01 2.33 0.58
C -2.79 0.30 2.68
C -4.17 1.68 3.96
C -0.76 -1.37 -0.04
H 0.01 1.22 -0.45
C -2.61 -0.24 3.93
H 4.27 0.52 -1.93
S -1.86 -0.75 -1.35
S -3.53 0.59 5.11
C 3.19 0.45 -2.08
H 1.15 -2.32 -1.55
C -0.80 -1.18 -2.75
C -3.70 1.40 2.72
H 1.03 -0.74 -3.47
H -1.29 -0.77 -3.63
C 1.27 -1.22 -1.51
H -0.70 -2.46 -0.14
N -2.22 -0.12 1.48
H 2.85 0.80 0.60
O -0.91 -1.79 2.29
H -2.45 0.42 0.66
Br -4.16 2.37 1.18
H -0.78 -2.27 -2.82
H -1.98 -1.07 4.19
C 2.08 1.37 0.06
H 3.03 0.55 -3.16
C 0.68 -0.80 -0.15
N 0.53 -0.61 -2.61

Structure: O=C(Nc1cscc1Br)[C@H]1SCN[C@H]2CCCCC[C@H]21

39
C14H19BrN2OS2
C 0.11 -0.08 0.97
C -0.22 -1.50 -4.95
N -1.57 -0.59 2.66
H 0.89 -3.63 -2.60
H -0.80 -0.17 -2.81
H -3.02 -1.95 2.02
H 2.17 0.42 1.34
C 0.60 -3.11 -3.50
C -0.18 -1.29 -1.21
H -2.33 -0.17 3.17
C -2.10 -1.49 1.66
Br -1.01 0.13 -5.42
H 0.97 0.51 3.46
S -2.49 -0.68 0.07
C 0.02 -1.87 -3.59
C 0.43 2.58 3.04
H -0.81 0.73 -0.81
C 1.25 2.22 0.62
C 0.08 1.11 3.26
H -1.39 -2.29 1.44
S 0.85 -3.80 -5.05
H 0.27 2.53 0.24
H -1.36 1.29 1.70
O 0.35 -2.30 -0.80
H 1.73 0.35 -0.35
H 0.10 -2.40 -6.92
H -0.48 3.11 2.76
H 0.42 -1.09 1.26
N -0.33 -1.02 -2.54
C -0.73 0.49 2.12
H -0.54 1.04 4.16
C 1.38 0.70 0.63
H 1.61 3.93 1.88
H 2.47 2.48 2.35
C 0.18 -2.45 -5.85
C 1.51 2.85 1.99
H 0.76 3.01 3.98
H 1.98 2.63 -0.08
C -0.75 -0.23 -0.29

Structure: O=C(Nc1cscc1Br)[C@H]1SCN[C@H]2CCCCC[C@@H]21

39
C14H19BrN2OS2
S -1.05 1.53 5.56
H 0.73 1.93 -4.49
C -0.67 1.74 -2.87
C -0.58 -0.87 4.94
C -0.71 -0.36 -1.40
H -2.11 0.13 -2.89
H -0.32 2.02 3.27
H -1.32 -0.46 6.96
H -0.79 2.20 -1.89
H 1.18 -1.26 -1.76
C -0.26 -0.11 3.77
C 1.65 0.77 -1.35
C -1.04 0.26 -2.76
N -1.39 -1.65 -1.34
S 0.41 -2.74 0.45
H -1.17 0.28 -0.64
C 0.46 -0.11 1.44
H 2.79 1.53 -3.02
C 1.81 1.08 -2.84
H 0.27 -1.74 2.63
H 1.81 0.14 -3.40
H 2.64 0.57 -0.93
H 1.26 1.63 -0.82
H -1.83 -3.28 -0.11
O 0.32 1.09 1.27
H -0.56 -0.32 -3.56
C -1.02 -0.12 5.98
H 2.09 -1.10 0.51
H 1.00 3.04 -3.17
N 0.20 -0.73 2.62
H -1.39 2.24 -3.53
Br -0.40 -2.74 5.00
C -1.30 -2.33 -0.08
C 0.74 2.01 -3.41
C 1.01 -1.03 0.33
H -1.75 -1.71 0.70
C 0.79 -0.48 -1.09
C -0.47 1.23 3.98
H -1.05 -2.26 -2.08

Structure: O=C(Nc1cscc1Br)[C@H]1SCN[C@@H]2CCCCC[C@H]21

39
C14H19BrN2OS2
H 0.08 -0.50 2.95
H 0.44 1.63 -4.36
H 0.53 2.80 1.47
H 1.18 -0.06 -0.56
H 1.87 0.72 -2.58
C -1.11 -0.43 0.72
H -2.10 -0.86 0.88
Br 1.33 -0.30 5.29
H 1.49 -3.89 1.72
H 3.11 -2.83 5.84
C 1.71 -3.41 2.65
C 0.45 1.81 1.04
C -2.15 0.83 -2.85
C 0.79 0.65 -2.51
S 2.77 -4.14 3.80
H -1.82 -0.03 -3.43
O 0.15 -2.46 0.49
C -1.31 2.06 -3.18
H -3.18 1.02 -3.16
C -2.18 0.49 -1.36
H -3.01 -0.20 -1.17
S -1.11 1.10 1.69
H 0.50 -0.30 -2.98
N 0.37 -1.34 2.45
C 2.60 -2.84 4.90
H -1.50 2.81 -2.40
H -0.17 2.51 -0.75
H 1.28 1.20 1.40
H 0.73 2.73 -3.04
C -0.92 -0.17 -0.79
C 1.25 -2.21 3.10
N 0.53 1.87 -0.39
H -2.41 1.40 -0.80
C 1.77 -1.89 4.39
C -0.12 -1.50 1.20
H -1.66 2.51 -4.10
C 0.20 1.82 -3.31
H -0.81 -1.15 -1.24
C 0.41 0.56 -1.03

Structure: O=C(Nc1cscc1Br)[C@H]1SCN[C@@H]2CCCCC[C@@H]21